Computed conformers (isolated molecules, atoms numbered as in the SMILES, hydrogens last, from a machine-learned potential, ±0.1 kcal/mol):

C[S@@](=O)[C@H](C=O)/C=C\C1CC1

{"conformer": "1", "shape": "C1-S2-C4-C5 78°; S2-C4-C5-O6 -22°; S2-C4-C7-C8 -86°; C7-C8-C9-C10 150°", "energy_above_the_lowest_kcal_per_mol": 0.00}
{"conformer": "2", "shape": "C1-S2-C4-C5 78°; S2-C4-C5-O6 -98°; S2-C4-C7-C8 -88°; C7-C8-C9-C10 -144°", "energy_above_the_lowest_kcal_per_mol": 0.70}
{"conformer": "3", "shape": "C1-S2-C4-C5 -60°; S2-C4-C5-O6 105°; S2-C4-C7-C8 -122°; C7-C8-C9-C10 -122°", "energy_above_the_lowest_kcal_per_mol": 1.24}
{"conformer": "4", "shape": "C1-S2-C4-C5 -165°; S2-C4-C5-O6 -124°; S2-C4-C7-C8 -107°; C7-C8-C9-C10 -56°", "energy_above_the_lowest_kcal_per_mol": 1.41}
{"conformer": "5", "shape": "C1-S2-C4-C5 76°; S2-C4-C5-O6 -19°; S2-C4-C7-C8 -110°; C7-C8-C9-C10 51°", "energy_above_the_lowest_kcal_per_mol": 1.56}

C[S@@](=O)[C@@H](C=O)/C=C/C=O

{"conformer": "1", "shape": "C1-S2-C4-C5 -65°; S2-C4-C5-O6 101°; S2-C4-C7-C8 78°; C7-C8-C9-O10 179°", "energy_above_the_lowest_kcal_per_mol": 0.00}
{"conformer": "2", "shape": "C1-S2-C4-C5 174°; S2-C4-C5-O6 -109°; S2-C4-C7-C8 123°; C7-C8-C9-O10 179°", "energy_above_the_lowest_kcal_per_mol": 1.33}
{"conformer": "3", "shape": "C1-S2-C4-C5 -66°; S2-C4-C5-O6 100°; S2-C4-C7-C8 81°; C7-C8-C9-O10 6°", "energy_above_the_lowest_kcal_per_mol": 1.82}
{"conformer": "4", "shape": "C1-S2-C4-C5 -57°; S2-C4-C5-O6 108°; S2-C4-C7-C8 -102°; C7-C8-C9-O10 -178°", "energy_above_the_lowest_kcal_per_mol": 2.06}
{"conformer": "5", "shape": "C1-S2-C4-C5 70°; S2-C4-C5-O6 -6°; S2-C4-C7-C8 -108°; C7-C8-C9-O10 179°", "energy_above_the_lowest_kcal_per_mol": 2.49}

C[S@@](=O)[C@@H](C=O)/C=C\C=O

{"conformer": "1", "shape": "C1-S2-C4-C5 -62°; S2-C4-C5-O6 106°; S2-C4-C7-C8 79°; C7-C8-C9-O10 -4°", "energy_above_the_lowest_kcal_per_mol": 0.00}
{"conformer": "2", "shape": "C1-S2-C4-C5 176°; S2-C4-C5-O6 129°; S2-C4-C7-C8 108°; C7-C8-C9-O10 -14°", "energy_above_the_lowest_kcal_per_mol": 0.03}
{"conformer": "3", "shape": "C1-S2-C4-C5 77°; S2-C4-C5-O6 -86°; S2-C4-C7-C8 81°; C7-C8-C9-O10 180°", "energy_above_the_lowest_kcal_per_mol": 1.70}
{"conformer": "4", "shape": "C1-S2-C4-C5 77°; S2-C4-C5-O6 -16°; S2-C4-C7-C8 158°; C7-C8-C9-O10 15°", "energy_above_the_lowest_kcal_per_mol": 2.00}
{"conformer": "5", "shape": "C1-S2-C4-C5 176°; S2-C4-C5-O6 -111°; S2-C4-C7-C8 124°; C7-C8-C9-O10 -176°", "energy_above_the_lowest_kcal_per_mol": 2.23}

C[S@@](=O)[C@H](C=O)/C=C/C=O

{"conformer": "1", "shape": "C1-S2-C4-C5 -59°; S2-C4-C5-O6 101°; S2-C4-C7-C8 -118°; C7-C8-C9-O10 -180°", "energy_above_the_lowest_kcal_per_mol": 0.00}
{"conformer": "2", "shape": "C1-S2-C4-C5 -165°; S2-C4-C5-O6 -113°; S2-C4-C7-C8 -104°; C7-C8-C9-O10 -179°", "energy_above_the_lowest_kcal_per_mol": 0.11}
{"conformer": "3", "shape": "C1-S2-C4-C5 76°; S2-C4-C5-O6 -85°; S2-C4-C7-C8 122°; C7-C8-C9-O10 -179°", "energy_above_the_lowest_kcal_per_mol": 0.87}
{"conformer": "4", "shape": "C1-S2-C4-C5 -60°; S2-C4-C5-O6 105°; S2-C4-C7-C8 135°; C7-C8-C9-O10 -180°", "energy_above_the_lowest_kcal_per_mol": 1.66}

C[S@@](=O)[C@@H](C=O)/C=C\CC(=O)O

{"conformer": "1", "shape": "C1-S2-C4-C5 62°; S2-C4-C5-O6 5°; S2-C4-C7-C8 89°; C7-C8-C9-C10 -124°; C8-C9-C10-O11 -103°; hydrogen bond O12-H···O3 1.72 Å", "energy_above_the_lowest_kcal_per_mol": 0.00}
{"conformer": "2", "shape": "C1-S2-C4-C5 -67°; S2-C4-C5-O6 109°; S2-C4-C7-C8 66°; C7-C8-C9-C10 -104°; C8-C9-C10-O11 5°", "energy_above_the_lowest_kcal_per_mol": 1.14}
{"conformer": "3", "shape": "C1-S2-C4-C5 73°; S2-C4-C5-O6 -10°; S2-C4-C7-C8 83°; C7-C8-C9-C10 28°; C8-C9-C10-O11 84°; hydrogen bond O12-H···O3 1.70 Å", "energy_above_the_lowest_kcal_per_mol": 1.26}
{"conformer": "4", "shape": "C1-S2-C4-C5 177°; S2-C4-C5-O6 -127°; S2-C4-C7-C8 146°; C7-C8-C9-C10 -81°; C8-C9-C10-O11 38°", "energy_above_the_lowest_kcal_per_mol": 1.79}

C[S@@](=O)[C@H](C=O)/C=C/CC(=O)O

{"conformer": "1", "shape": "C1-S2-C4-C5 80°; S2-C4-C5-O6 -103°; S2-C4-C7-C8 -71°; C7-C8-C9-C10 -91°; C8-C9-C10-O11 34°", "energy_above_the_lowest_kcal_per_mol": 0.00}
{"conformer": "2", "shape": "C1-S2-C4-C5 -59°; S2-C4-C5-O6 98°; S2-C4-C7-C8 -116°; C7-C8-C9-C10 130°; C8-C9-C10-O11 10°", "energy_above_the_lowest_kcal_per_mol": 0.50}
{"conformer": "3", "shape": "C1-S2-C4-C5 69°; S2-C4-C5-O6 -9°; S2-C4-C7-C8 106°; C7-C8-C9-C10 118°; C8-C9-C10-O11 -3°", "energy_above_the_lowest_kcal_per_mol": 0.74}
{"conformer": "4", "shape": "C1-S2-C4-C5 -163°; S2-C4-C5-O6 -116°; S2-C4-C7-C8 -106°; C7-C8-C9-C10 132°; C8-C9-C10-O11 15°", "energy_above_the_lowest_kcal_per_mol": 0.85}
{"conformer": "5", "shape": "C1-S2-C4-C5 74°; S2-C4-C5-O6 -89°; S2-C4-C7-C8 107°; C7-C8-C9-C10 112°; C8-C9-C10-O11 -10°", "energy_above_the_lowest_kcal_per_mol": 1.20}